Distorted molecules, computed positions (Å) and forces (eV/Å, ±0.009). Atoms in the order of the SMILES, hydrogens last

**CC(=O)N[C@@H](O)[C@@H](O)CC#N**

Energy above the relaxed shape: 4.139 eV

C1: at (-0.657, -2.228, 1.875); force (2.391, -6.068, -0.739)
C2: at (0.302, -1.211, 1.406); force (2.022, -0.724, 10.252)
O3: at (1.164, -0.890, 2.344); force (-0.963, -0.552, -3.586)
N4: at (-0.004, -0.434, 0.468); force (-3.366, 1.496, -6.826)
C5: at (0.866, 0.633, 0.109); force (0.958, 0.641, 0.922)
O6: at (2.103, 0.100, -0.094); force (2.548, -0.339, -0.898)
C7: at (0.590, 1.356, -1.201); force (-6.418, -5.477, -0.884)
O8: at (0.590, 0.274, -2.361); force (-11.958, 7.615, 1.202)
C9: at (-0.905, 1.947, -1.236); force (1.572, 0.936, 2.212)
C10: at (-1.994, 0.989, -1.076); force (1.603, 0.785, -0.987)
N11: at (-2.860, 0.245, -1.072); force (-1.316, -1.113, 0.273)
H12: at (-0.087, -3.402, 1.416); force (-1.736, 3.222, 1.203)
H13: at (-1.542, -2.201, 1.360); force (-2.290, 0.073, -1.369)
H14: at (-0.888, -2.567, 2.938); force (1.133, 1.499, -1.210)
H15: at (-0.615, -0.802, -0.347); force (1.235, 0.704, 2.018)
H16: at (0.924, 1.335, 0.968); force (-0.415, -0.101, -0.460)
H17: at (2.481, -0.307, 0.698); force (-0.573, 0.226, 0.231)
H18: at (1.363, 1.933, -1.399); force (3.059, 3.343, -0.861)
H19: at (1.327, -0.060, -2.279); force (11.966, -5.591, 1.189)
H20: at (-1.074, 2.577, -2.088); force (-0.030, 0.017, -0.561)
H21: at (-1.052, 2.622, -0.324); force (0.578, -0.592, -1.122)

**C=C(C)[C@@H](Cc1ccco1)C(=O)O**

Energy above the relaxed shape: 0.301 eV

C1: at (-0.965, -0.936, 2.909); force (-1.230, 0.229, 2.585)
C2: at (-0.297, -1.205, 1.832); force (1.105, 0.274, -2.873)
C3: at (0.581, -2.385, 1.639); force (0.506, -1.551, 0.547)
C4: at (-0.376, -0.274, 0.618); force (-1.181, -0.309, -0.677)
C5: at (0.962, 0.190, 0.070); force (-0.468, 0.310, 0.280)
C6: at (0.831, 1.228, -0.967); force (-0.379, 1.464, 1.006)
C7: at (0.946, 1.262, -2.305); force (0.465, -1.158, -0.754)
C8: at (0.683, 2.592, -2.734); force (-0.618, 0.792, -0.152)
C9: at (0.365, 3.280, -1.594); force (0.206, 1.184, -1.110)
O10: at (0.467, 2.517, -0.510); force (0.277, -1.705, 0.306)
C11: at (-1.118, -0.999, -0.517); force (-0.434, -0.474, -0.020)
O12: at (-0.641, -1.766, -1.320); force (0.233, 0.331, 0.281)
O13: at (-2.446, -0.745, -0.504); force (-0.103, -0.044, -0.139)
H14: at (-0.892, -1.600, 3.786); force (-0.135, 0.418, -0.497)
H15: at (-1.605, -0.055, 2.999); force (0.258, -0.319, -0.050)
H16: at (0.529, -3.038, 2.551); force (0.098, 0.492, -0.854)
H17: at (0.312, -3.010, 0.748); force (0.078, 0.655, 0.724)
H18: at (1.640, -2.100, 1.505); force (-0.451, -0.029, 0.048)
H19: at (-0.996, 0.597, 0.844); force (0.137, -0.089, 0.223)
H20: at (1.517, 0.521, 0.921); force (0.632, 0.516, 0.387)
H21: at (1.482, -0.621, -0.363); force (0.535, -0.989, -0.418)
H22: at (1.206, 0.380, -2.906); force (-0.176, 0.672, 0.292)
H23: at (0.642, 2.984, -3.754); force (0.116, -0.244, 0.601)
H24: at (0.123, 4.335, -1.418); force (0.090, -0.713, -0.149)
H25: at (-2.859, -1.275, -1.214); force (0.440, 0.286, 0.411)